## Calculated conformers (gas phase, atoms numbered as in the SMILES, hydrogens last, ±0.1 kcal/mol)

### CS(=O)(=O)/C=C/C=C/F

conformer	shape	energy above the lowest (kcal/mol)
1	C1-S2-C5-C6 -113°; C5-C6-C7-C8 179°	0.00
2	C1-S2-C5-C6 -114°; C5-C6-C7-C8 35°	2.99

### CS(=O)(=O)/C=C/C=C\F

conformer	shape	energy above the lowest (kcal/mol)
1	C1-S2-C5-C6 -112°; C5-C6-C7-C8 -180°	0.00
2	C1-S2-C5-C6 -114°; C5-C6-C7-C8 -6°	1.65